Electron affinities of radicals, computed (gas phase, 298.15 K, machine-learned potential, ±0.4 kcal/mol):

radical: anion, electron affinity (kcal/mol)
[NH]Nc1cc[nH]n1: [NH-]Nc1cc[nH]n1, 6.6
N[N]c1cc[nH]n1: N[N-]c1cc[nH]n1, 16.0
[NH]CC1CN=NN1: [NH-]CC1CN=NN1, 33.0
[S]c1ccc(C2CC2)o1: [S-]c1ccc(C2CC2)o1, 46.0
CC(=O)OC1C[C](S)C(=O)O1: CC(=O)OC1C[C-](S)C(=O)O1, 48.4
NC(=O)N1CCO[C](C=O)C1: NC(=O)N1CCO[C-](C=O)C1, 50.5
NCC1CN=N[N]1: NCC1CN=N[N-]1, 51.3
NNC1=N[N]C=C1: NNc1cc[n-]n1, 54.5
[CH2]C(=O)OC1CC(S)C(=O)O1: [CH2-]C(=O)OC1CC(S)C(=O)O1, 56.3
CSC1=C[N]C=N1: CSc1c[n-]cn1, 57.2
[S]CN=C=S: S=C=NC[S-], 65.3
CC(=O)OC1CC([S])C(=O)O1: CC(=O)OC1CC([S-])C(=O)O1, 66.0
[NH]C(=O)N1CCOC(C=O)C1: [NH-]C(=O)N1CCOC(C=O)C1, 68.6